Conformers (calculated, isolated molecules, atoms numbered as in the SMILES, hydrogens last, machine-learned potential, ±0.4 kJ/mol):

**CS(=O)(=O)C(F)(F)c1ccc(Br)cc1**

conformer	shape	relative energy (kJ/mol)
1	C1-S2-C5-F6 -57°; S2-C5-C8-C9 88°	0.00
2	C1-S2-C5-F6 176°; S2-C5-C8-C9 104°	9.47

**CO/C=N/C(=O)CCC#N**

conformer	shape	relative energy (kJ/mol)
1	C1-O2-C3-N4 2°; C3-N4-C5-O6 32°; N4-C5-C7-C8 178°; C5-C7-C8-C9 179°	0.00
2	C1-O2-C3-N4 0°; C3-N4-C5-O6 -1°; N4-C5-C7-C8 -180°; C5-C7-C8-C9 -180°	1.33
3	C1-O2-C3-N4 3°; C3-N4-C5-O6 34°; N4-C5-C7-C8 170°; C5-C7-C8-C9 -70°	1.91
4	C1-O2-C3-N4 1°; C3-N4-C5-O6 36°; N4-C5-C7-C8 30°; C5-C7-C8-C9 58°	4.91
5	C1-O2-C3-N4 0°; C3-N4-C5-O6 -37°; N4-C5-C7-C8 15°; C5-C7-C8-C9 -69°	5.53